Distorted molecules: calculated positions (nm), relaxed positions (nm), forces (kJ/mol/nm, ±9) and work on the way back, half of force times distance (kJ/mol); atoms in the order of the SMILES, hydrogens last

# Nc1ccc(/C=C/C=C\C=C/c2cccs2)cc1

atom x y z x0 y0 z0 Fx Fy Fz work
N1 0.5712 -0.0831 0.3742 0.5712 -0.0831 0.3742 -4466 -5348 -3249 0.0
C2 0.4580 -0.0335 0.3096 0.4580 -0.0335 0.3096 -65 -133 -25 0.0
C3 0.3930 -0.1096 0.2118 0.3930 -0.1096 0.2118 -63 32 -29 0.0
C4 0.2772 -0.0636 0.1517 0.2772 -0.0636 0.1517 56 1 27 0.0
C5 0.2212 0.0601 0.1866 0.2212 0.0601 0.1866 -9 -11 -5 0.0
C6 0.0997 0.1129 0.1259 0.0997 0.1129 0.1259 -8 1 -19 0.0
C7 0.0262 0.0554 0.0285 0.0262 0.0554 0.0285 -25 35 13 0.0
C8 -0.0930 0.1168 -0.0249 -0.0930 0.1168 -0.0249 32 -4 26 0.0
C9 -0.1712 0.0673 -0.1238 -0.1712 0.0673 -0.1238 -14 -22 -26 0.0
C10 -0.1440 -0.0529 -0.1993 -0.1440 -0.0529 -0.1993 -15 30 16 0.0
C11 -0.2282 -0.1135 -0.2860 -0.2282 -0.1135 -0.2860 -9 22 11 0.0
C12 -0.3666 -0.0776 -0.3128 -0.3666 -0.0776 -0.3128 -11 -5 4 0.0
C13 -0.4623 -0.0218 -0.2312 -0.4623 -0.0218 -0.2312 20 2 4 0.0
C14 -0.5877 -0.0056 -0.2954 -0.5877 -0.0056 -0.2954 -20 5 16 0.0
C15 -0.5866 -0.0498 -0.4247 -0.5866 -0.0498 -0.4247 -20 14 0 0.0
S16 -0.4333 -0.1112 -0.4684 -0.4333 -0.1112 -0.4684 5 -6 -11 0.0
C17 0.2869 0.1349 0.2847 0.2869 0.1349 0.2847 16 -7 -10 0.0
C18 0.4032 0.0896 0.3454 0.4032 0.0896 0.3454 25 30 35 0.0
H19 0.6238 -0.1500 0.3206 0.6238 -0.1500 0.3206 -104 -60 7 0.0
H20 0.6236 -0.0210 0.4094 0.6308 -0.0126 0.4142 4632 5514 3258 47.7
H21 0.4338 -0.2058 0.1834 0.4338 -0.2058 0.1834 4 -9 6 0.0
H22 0.2299 -0.1252 0.0765 0.2299 -0.1252 0.0765 -4 -5 -4 0.0
H23 0.0666 0.2091 0.1641 0.0666 0.2091 0.1641 -3 -4 -3 0.0
H24 0.0562 -0.0406 -0.0114 0.0562 -0.0406 -0.0114 10 -15 -6 0.0
H25 -0.1219 0.2111 0.0200 -0.1219 0.2111 0.0200 2 -2 -2 0.0
H26 -0.2591 0.1238 -0.1517 -0.2591 0.1238 -0.1517 1 1 0 0.0
H27 -0.0456 -0.0966 -0.1893 -0.0456 -0.0966 -0.1893 12 -12 -4 0.0
H28 -0.1898 -0.1977 -0.3422 -0.1898 -0.1977 -0.3422 5 -17 -12 0.0
H29 -0.4439 0.0026 -0.1277 -0.4439 0.0026 -0.1277 -6 -2 -8 0.0
H30 -0.6751 0.0360 -0.2475 -0.6751 0.0360 -0.2475 20 -11 -14 0.0
H31 -0.6675 -0.0492 -0.4958 -0.6675 -0.0492 -0.4958 13 -5 6 0.0
H32 0.2461 0.2308 0.3139 0.2461 0.2308 0.3139 1 -2 -1 0.0
H33 0.4515 0.1497 0.4213 0.4515 0.1497 0.4213 -11 -8 1 0.0

Sum of the work: 47.7 kJ/mol. Energy above the relaxed shape: 41.7 kJ/mol

# C=CC[C@@H](N)CC=O

atom x y z x0 y0 z0 Fx Fy Fz work
C1 -0.1425 -0.1914 0.1657 -0.1412 -0.1952 0.1661 156 -2302 416 4.6
C2 -0.1415 -0.0655 0.1318 -0.1413 -0.0661 0.1326 -398 1735 996 -0.2
C3 -0.0924 -0.0121 0.0044 -0.0933 -0.0121 0.0019 -343 252 -390 0.6
C4 0.0342 0.0707 0.0218 0.0326 0.0747 0.0196 -1916 2705 273 6.6
N5 0.1460 0.0056 0.0701 0.1495 0.0032 0.0696 2380 -2322 -434 7.1
C6 0.0694 0.1434 -0.1055 0.0697 0.1475 -0.1090 1247 1109 -546 3.4
C7 0.1165 0.0616 -0.2211 0.1152 0.0615 -0.2234 -490 2365 355 -0.2
O8 0.1285 -0.0547 -0.2198 0.1281 -0.0587 -0.2203 438 -3786 123 7.5
H9 -0.1740 -0.2293 0.2620 -0.1761 -0.2282 0.2629 -139 345 95 0.4
H10 -0.1093 -0.2715 0.0997 -0.1074 -0.2709 0.0966 -8 358 -140 0.3
H11 -0.1753 0.0093 0.2070 -0.1761 0.0069 0.2052 211 -475 -548 1.0
H12 -0.1710 0.0488 -0.0407 -0.1720 0.0493 -0.0430 10 210 -42 0.1
H13 -0.0733 -0.0922 -0.0644 -0.0712 -0.0938 -0.0669 186 -500 -363 1.0
H14 0.0106 0.1543 0.0955 0.0091 0.1518 0.0933 42 -863 -652 1.8
H15 0.1704 -0.0712 0.0028 0.1708 -0.0732 0.0065 -156 873 1061 1.1
H16 0.1306 -0.0361 0.1603 0.1279 -0.0386 0.1593 -86 -149 151 0.2
H17 -0.0106 0.2026 -0.1462 -0.0142 0.2075 -0.1455 -725 307 8 2.1
H18 0.1509 0.2195 -0.0904 0.1512 0.2179 -0.0895 -544 -645 162 0.5
H19 0.1387 0.1137 -0.3133 0.1387 0.1169 -0.3161 132 784 -524 2.0

Sum of the work: 39.8 kJ/mol. Energy above the relaxed shape: 38.7 kJ/mol

# COC(=O)[SiH2]OCc1ccc(C)cc1

atom x y z x0 y0 z0 Fx Fy Fz work
C1 -0.4557 0.0132 -0.0405 -0.4457 0.0124 -0.0362 669 -430 6280 17.0
O2 -0.3560 -0.0679 0.0378 -0.3486 -0.0612 0.0394 -3239 2228 1150 -3.6
C3 -0.2593 -0.1120 -0.0274 -0.2462 -0.1113 -0.0324 4736 -2668 -2591 36.6
O4 -0.2407 -0.1088 -0.1504 -0.2364 -0.0959 -0.1521 -925 701 973 1.7
Si5 -0.1135 -0.2065 0.0667 -0.1206 -0.2062 0.0765 -4703 644 3568 34.3
O6 -0.0226 -0.2782 -0.0341 -0.0073 -0.2737 -0.0185 3826 -31 -2085 12.9
C7 0.0662 -0.1928 -0.1181 0.0719 -0.2041 -0.1155 5636 -2818 2882 35.7
C8 0.1280 -0.0625 -0.0585 0.1258 -0.0746 -0.0620 -1962 -4508 -784 30.8
C9 0.2303 -0.0672 0.0386 0.2309 -0.0747 0.0298 -2576 -9544 -2951 48.0
C10 0.2829 0.0353 0.0826 0.2771 0.0441 0.0845 -5560 8522 -5783 48.1
C11 0.2175 0.1646 0.0389 0.2195 0.1664 0.0491 7360 -246 5510 35.2
C12 0.2747 0.2963 0.1036 0.2674 0.2944 0.1115 -1873 -2006 3365 22.0
C13 0.1215 0.1559 -0.0423 0.1155 0.1661 -0.0434 -6037 7696 -3963 59.5
C14 0.0659 0.0476 -0.0990 0.0687 0.0470 -0.0984 8855 -622 8116 15.0
H15 -0.5313 0.0330 0.0369 -0.5199 0.0452 0.0357 340 290 -724 4.1
H16 -0.4080 0.0906 -0.0825 -0.3989 0.0976 -0.0849 1558 3046 -974 18.9
H17 -0.4857 -0.0444 -0.1113 -0.4908 -0.0514 -0.1118 -2283 -3557 -4243 19.3
H18 -0.1814 -0.3233 0.1458 -0.1899 -0.3167 0.1439 561 960 -613 1.4
H19 -0.0761 -0.1059 0.1704 -0.0680 -0.1096 0.1746 610 -223 -349 2.2
H20 0.0129 -0.1903 -0.1996 0.0108 -0.1862 -0.2039 -2689 1518 -4236 15.0
H21 0.1637 -0.2592 -0.1597 0.1530 -0.2719 -0.1415 -2357 1105 1606 20.2
H22 0.2636 -0.1750 0.0679 0.2764 -0.1688 0.0585 -490 1956 -370 4.7
H23 0.3382 0.0382 0.1521 0.3589 0.0424 0.1553 7739 423 8689 94.9
H24 0.3792 0.3042 0.1359 0.3755 0.2937 0.1245 -81 -430 -963 7.9
H25 0.2377 0.3810 0.0565 0.2408 0.3803 0.0502 -222 1479 -1212 3.0
H26 0.2239 0.3075 0.2123 0.2224 0.3085 0.2098 726 -461 -2089 1.8
H27 0.0631 0.2686 -0.0716 0.0704 0.2599 -0.0730 1720 -3010 736 18.9
H28 0.0045 0.0453 -0.1614 -0.0128 0.0482 -0.1695 -9339 -16 -8945 117.0

Sum of the work: 722.6 kJ/mol. Energy above the relaxed shape: 690.4 kJ/mol

# S/C=C(/Br)C1CC1

atom x y z x0 y0 z0 Fx Fy Fz work
S1 -0.2020 -0.1756 -0.0662 -0.2020 -0.1768 -0.0676 196 59 -36 0.0
C2 -0.0271 -0.1919 -0.0555 -0.0283 -0.1919 -0.0538 -347 321 87 0.3
C3 0.0610 -0.0920 -0.0447 0.0602 -0.0922 -0.0439 -107 442 -151 -0.1
Br4 0.2451 -0.1397 -0.0422 0.2447 -0.1395 -0.0407 99 -11 1 0.0
C5 0.0314 0.0547 -0.0419 0.0307 0.0525 -0.0401 324 -1153 1325 2.3
C6 0.0884 0.1369 0.0710 0.0874 0.1368 0.0706 38 1403 -957 0.1
C7 -0.0553 0.1079 0.0719 -0.0592 0.1062 0.0692 -597 -1151 -225 2.4
H8 -0.2050 -0.0421 -0.0776 -0.2061 -0.0434 -0.0750 6 -95 20 0.1
H9 0.0049 -0.2944 -0.0572 0.0049 -0.2947 -0.0556 98 -206 -10 0.0
H10 0.0250 0.1016 -0.1368 0.0234 0.1004 -0.1370 -115 381 -622 -0.1
H11 0.1199 0.2389 0.0445 0.1193 0.2367 0.0455 -124 -590 241 0.8
H12 0.1463 0.0891 0.1443 0.1485 0.0858 0.1436 754 -571 614 1.6
H13 -0.0967 0.0345 0.1418 -0.0959 0.0347 0.1412 354 293 -270 0.3
H14 -0.1247 0.1807 0.0404 -0.1280 0.1854 0.0437 -581 880 -17 3.0

Sum of the work: 10.7 kJ/mol. Energy above the relaxed shape: 10.6 kJ/mol

# O=C(/C=C/Oc1ccccc1)OC[SiH3]

atom x y z x0 y0 z0 Fx Fy Fz work
O1 -0.1998 -0.1320 -0.0852 -0.1982 -0.1271 -0.0850 609 391 1577 1.6
C2 -0.1716 -0.1151 0.0343 -0.1710 -0.1155 0.0321 -498 -463 -2900 3.1
C3 -0.0501 -0.0527 0.0835 -0.0498 -0.0541 0.0873 -546 -445 2907 5.8
C4 0.0425 -0.0075 0.0030 0.0415 -0.0067 0.0022 -170 190 -1717 0.8
O5 0.1548 0.0472 0.0447 0.1578 0.0457 0.0464 1209 304 821 2.3
C6 0.2321 0.1186 -0.0438 0.2327 0.1200 -0.0425 1026 581 -81 0.7
C7 0.1758 0.2037 -0.1390 0.1746 0.2005 -0.1397 -1134 -1391 631 2.7
C8 0.2547 0.2730 -0.2245 0.2572 0.2750 -0.2234 1549 852 -591 2.5
C9 0.3940 0.2664 -0.2090 0.3952 0.2701 -0.2092 -764 655 -646 0.8
C10 0.4509 0.1894 -0.1118 0.4515 0.1903 -0.1100 -301 -288 331 0.1
C11 0.3723 0.1152 -0.0280 0.3705 0.1148 -0.0264 -1578 -1306 1339 2.8
O12 -0.2534 -0.1558 0.1300 -0.2516 -0.1588 0.1314 194 -277 1161 1.4
C13 -0.3728 -0.2229 0.0874 -0.3737 -0.2210 0.0872 -1095 2181 117 2.6
Si14 -0.4718 -0.2704 0.2406 -0.4697 -0.2710 0.2409 498 92 -72 0.5
H15 -0.0335 -0.0483 0.1936 -0.0367 -0.0489 0.1942 -292 13 -991 0.2
H16 0.0288 -0.0140 -0.1031 0.0274 -0.0120 -0.1050 -48 -27 -480 0.5
H17 0.0689 0.2052 -0.1504 0.0672 0.2065 -0.1490 -264 139 84 0.4
H18 0.2125 0.3375 -0.3006 0.2126 0.3376 -0.2994 -11 -122 105 0.1
H19 0.4563 0.3270 -0.2701 0.4586 0.3285 -0.2744 349 292 -514 1.7
H20 0.5546 0.1835 -0.0967 0.5588 0.1862 -0.0980 1176 159 -69 2.7
H21 0.4131 0.0521 0.0534 0.4119 0.0517 0.0509 -212 476 -691 0.9
H22 -0.4295 -0.1464 0.0273 -0.4300 -0.1512 0.0251 269 -902 357 1.7
H23 -0.3509 -0.3038 0.0234 -0.3502 -0.3069 0.0243 349 -925 -726 1.2
H24 -0.5036 -0.1531 0.3216 -0.5023 -0.1518 0.3211 -40 243 60 0.1
H25 -0.3939 -0.3637 0.3206 -0.3898 -0.3650 0.3215 205 -225 233 0.7
H26 -0.5937 -0.3364 0.1997 -0.5945 -0.3370 0.1973 -482 -197 -244 0.5

Sum of the work: 38.2 kJ/mol. Energy above the relaxed shape: 38.5 kJ/mol